**Calculated electron affinities of radicals (isolated molecules, 298.15 K, machine-learned potential, ±2 kJ/mol)**

radical	anion	electron affinity (kJ/mol)
[CH2]S(=O)(=O)C=CC(=O)OO	[CH2-]S(=O)(=O)C=CC(=O)OO	289
CS(=O)(=O)C=CC(=O)O[O]	CS(=O)(=O)C=CC(=O)O[O-]	289
[O]B(O)C=C=O	O=C=CB([O-])O	326